Computed forces (eV/Å, ±0.009) and positions (Å), distorted molecules. Atoms in the order of the SMILES, hydrogens last

C#CC[C@@H](C)O

Energy above the relaxed shape: 0.172 eV

14
forces, positions
C -0.628 -1.813 2.916 -0.092 -2.209 1.939
C 0.844 1.973 -3.798 0.093 -1.603 0.945
C -0.241 -0.671 1.624 0.316 -0.794 -0.316
C 0.250 -0.306 -1.202 0.032 0.673 0.009
C 0.017 -0.994 -0.131 0.180 1.503 -1.264
O -0.214 1.464 -1.282 -1.294 0.805 0.433
H 0.114 0.317 -0.392 -0.276 -2.794 2.821
H -0.059 -0.071 -0.005 1.341 -0.922 -0.662
H 0.107 0.018 -0.017 -0.388 -1.134 -1.077
H 0.017 0.145 0.224 0.746 1.005 0.760
H -0.305 0.936 0.132 -0.045 2.519 -1.060
H -0.071 -0.100 0.046 1.202 1.457 -1.645
H 0.305 0.203 0.403 -0.509 1.124 -2.042
H -0.135 -1.105 1.483 -1.451 0.282 1.184

C[S@@](=O)N1CC1

Energy above the relaxed shape: 2.291 eV

13
forces, positions
C 2.643 7.458 1.093 0.817 -1.572 -1.143
S -3.143 -7.303 3.530 -0.663 -0.507 -1.024
O 0.794 2.140 -3.617 -1.325 -1.372 0.234
N 3.120 3.891 1.327 -0.125 0.769 -0.348
C 2.499 -0.905 0.352 -0.955 1.545 0.549
C -2.605 -3.669 2.329 0.309 0.882 1.054
H 0.111 -1.217 1.237 1.349 -0.988 -1.979
H -1.470 -4.429 -1.222 0.531 -2.447 -1.478
H -1.054 -0.410 -1.981 1.362 -1.494 -0.118
H -0.308 2.046 -0.504 -0.853 2.560 0.417
H -1.737 -0.771 0.568 -1.848 1.119 0.840
H 0.383 0.416 -0.712 1.178 1.404 1.395
H 0.765 2.755 -2.399 0.048 -0.114 1.780